Computed torsional profiles of FC(F)(F)c1ccc(-c2ccccn2)cc1 (gas phase, the rest relaxed at each angle, atoms numbered as in the SMILES, hydrogens last, ±0.4 kJ/mol)

{"c7_c8_c9_c10_angle_degrees": 0, "energy_kj_per_mol": 1}
{"c7_c8_c9_c10_angle_degrees": 30, "energy_kj_per_mol": 0}
{"c7_c8_c9_c10_angle_degrees": 60, "energy_kj_per_mol": 8}
{"c7_c8_c9_c10_angle_degrees": 90, "energy_kj_per_mol": 16}
{"c7_c8_c9_c10_angle_degrees": 120, "energy_kj_per_mol": 8}
{"c7_c8_c9_c10_angle_degrees": 150, "energy_kj_per_mol": 0}
{"c7_c8_c9_c10_angle_degrees": 180, "energy_kj_per_mol": 1}
{"c7_c8_c9_c10_angle_degrees": 210, "energy_kj_per_mol": 0}
{"c7_c8_c9_c10_angle_degrees": 240, "energy_kj_per_mol": 8}
{"c7_c8_c9_c10_angle_degrees": 270, "energy_kj_per_mol": 16}
{"c7_c8_c9_c10_angle_degrees": 300, "energy_kj_per_mol": 8}
{"c7_c8_c9_c10_angle_degrees": 330, "energy_kj_per_mol": 0}